# Calculated conformers (gas phase, atoms numbered as in the SMILES, hydrogens last, from a machine-learned potential, ±0.4 kJ/mol)

## NCc1c(NC(=O)c2cccnc2)ccc2ccc(Cl)nc12

conformer	shape	relative energy (kJ/mol)
1	H23-N1-C2-C3 180°; N1-C2-C3-C4 -58°; C3-C4-N5-C6 -158°; C4-N5-C6-O7 3°; N5-C6-C8-C9 -165°; hydrogen bond N5-H···N1 1.96 Å	0.0
2	H23-N1-C2-C3 63°; N1-C2-C3-C4 58°; C3-C4-N5-C6 160°; C4-N5-C6-O7 -3°; N5-C6-C8-C9 179°; hydrogen bond N5-H···N1 1.96 Å	0.3
3	H23-N1-C2-C3 -63°; N1-C2-C3-C4 -59°; C3-C4-N5-C6 -160°; C4-N5-C6-O7 5°; N5-C6-C8-C9 19°; hydrogen bond N5-H···N1 1.98 Å	3.0

## C/C(=C\Oc1ccccc1)[S@@](C)=O

conformer	shape	relative energy (kJ/mol)
1	C2-C3-O4-C5 156°; C3-O4-C5-C6 154°; C1-C2-S11-C12 69°	0.0
2	C2-C3-O4-C5 -163°; C3-O4-C5-C6 28°; C1-C2-S11-C12 67°	1.3
3	C2-C3-O4-C5 -159°; C3-O4-C5-C6 -155°; C1-C2-S11-C12 67°	1.3

## ON[C@@H]1CC[C@@H]2CNc3ccccc3[C@H]21

conformer	shape	relative energy (kJ/mol)
1	H16-O1-N2-C3 124°; O1-N2-C3-C4 50°	0.0
2	H16-O1-N2-C3 -124°; O1-N2-C3-C4 -56°	1.4
3	H16-O1-N2-C3 127°; O1-N2-C3-C4 -80°	1.7
4	H16-O1-N2-C3 -126°; O1-N2-C3-C4 66°	4.5
5	H16-O1-N2-C3 128°; O1-N2-C3-C4 169°	8.7

## ON[C@@H]1CC[C@H]2CNc3ccccc3[C@H]21

conformer	shape	relative energy (kJ/mol)
1	H16-O1-N2-C3 -127°; O1-N2-C3-C4 71°	0.0
2	H16-O1-N2-C3 -129°; O1-N2-C3-C4 -165°	2.7
3	H16-O1-N2-C3 127°; O1-N2-C3-C4 47°	5.1
4	H16-O1-N2-C3 -124°; O1-N2-C3-C4 -58°	6.3
5	H16-O1-N2-C3 -102°; O1-N2-C3-C4 -149°	9.4

## CN[C@@H]1C[C@@H](CCO)CN1

conformer	shape	relative energy (kJ/mol)
1	C1-N2-C3-C4 -179°; C4-C5-C6-C7 53°; C5-C6-C7-O8 70°; C6-C7-O8-H23 -68°; hydrogen bond O8-H···N10 1.89 Å	0.0
2	C1-N2-C3-C4 178°; C4-C5-C6-C7 -64°; C5-C6-C7-O8 -59°; C6-C7-O8-H23 -64°	11.7
3	C1-N2-C3-C4 179°; C4-C5-C6-C7 -65°; C5-C6-C7-O8 -178°; C6-C7-O8-H23 -178°	11.9
4	C1-N2-C3-C4 180°; C4-C5-C6-C7 -67°; C5-C6-C7-O8 -61°; C6-C7-O8-H23 -64°	12.1
5	C1-N2-C3-C4 -179°; C4-C5-C6-C7 -67°; C5-C6-C7-O8 177°; C6-C7-O8-H23 61°	12.5

## C[C@@]1(Nc2nnc3cnncc3n2)N[C@@H]2[C@H](CCS1)N2C#N

conformer	shape	relative energy (kJ/mol)
1	C1-C2-N3-C4 63°; C2-N3-C4-N5 -175°	0.0
2	C1-C2-N3-C4 65°; C2-N3-C4-N5 -178°	0.0
3	C1-C2-N3-C4 67°; C2-N3-C4-N5 177°	1.4